## C60 fullerenes with a closed shell (from a machine-learned potential, ±17 kJ/mol), computed

cage: C60 no. 1773, C60 no. 1545, C60 no. 1706, C60 no. 922, C60 no. 1396, C60 no. 1617, C60 no. 1561, C60 no. 1360, C60 no. 223, C60 no. 907, C60 no. 721, C60 no. 974, C60 no. 948, C60 no. 1201, C60 no. 473, C60 no. 818, C60 no. 905, C60 no. 649, C60 no. 311, C60 no. 519
pairs of pentagons that share an edge: 5, 5, 6, 6, 6, 8, 7, 7, 8, 8, 8, 8, 8, 8, 9, 9, 9, 9, 10, 10
roundness (shortest over longest axis): 0.82, 0.73, 0.83, 0.75, 0.68, 0.68, 0.71, 0.78, 0.64, 0.76, 0.65, 0.72, 0.70, 0.62, 0.60, 0.70, 0.67, 0.63, 0.57, 0.58
energy above the lowest C60 cage with a closed shell (kJ/mol): 455, 510, 566, 589, 617, 685, 693, 694, 721, 729, 774, 782, 793, 857, 888, 903, 915, 948, 1009, 1171